Calculated bond dissociation enthalpy by substituent (isolated molecules, 298.15 K, ±0.02 eV)

| substituent | molecule | product | bond dissociation enthalpy (eV) |
| --- | --- | --- | --- |
| trimethylsilyl | Cc1ccc(CC(O)[Si](C)(C)C)cc1 | Cc1ccc(CC([O])[Si](C)(C)C)cc1 + [H] | 4.110 |
| H | Cc1ccc(CCO)cc1 | Cc1ccc(CC[O])cc1 + [H] | 4.591 |
| amino | Cc1ccc(CC(N)O)cc1 | Cc1ccc(CC(N)[O])cc1 + [H] | 4.621 |
| methoxy | COC(O)Cc1ccc(C)cc1 | COC([O])Cc1ccc(C)cc1 + [H] | 4.634 |
| ethyl | CCC(O)Cc1ccc(C)cc1 | CCC([O])Cc1ccc(C)cc1 + [H] | 4.651 |
| acetoxy | CC(=O)OC(O)Cc1ccc(C)cc1 | CC(=O)OC([O])Cc1ccc(C)cc1 + [H] | 4.679 |
| cyano | Cc1ccc(CC(O)C#N)cc1 | Cc1ccc(CC([O])C#N)cc1 + [H] | 4.720 |

| substituent | molecule | product | bond dissociation enthalpy (eV) |
| --- | --- | --- | --- |
| 4-methylphenyl | Cc1ccc(C(O)CN(C)C)cc1 | Cc1ccc([C](O)CN(C)C)cc1 + [H] | 3.546 |
| cyano | CN(C)CC(O)C#N | CN(C)C[C](O)C#N + [H] | 3.654 |
| chloromethyl | CN(C)CC(O)CCl | CN(C)C[C](O)CCl + [H] | 3.895 |
| 2-hydroxyethyl | CN(C)CC(O)CCO | CN(C)C[C](O)CCO + [H] | 3.994 |
| methyl | CC(O)CN(C)C | C[C](O)CN(C)C + [H] | 4.006 |
| amino | CN(C)CC(N)O | CN(C)C[C](N)O + [H] | 4.025 |
| H | CN(C)CCO | CN(C)C[CH]O + [H] | 4.049 |
| aminomethyl | CN(C)CC(O)CN | CN(C)C[C](O)CN + [H] | 4.054 |

| substituent | molecule | product | bond dissociation enthalpy (eV) |
| --- | --- | --- | --- |
| bromo | C#CCN(C)C(=O)CBr | C#CC[N]C + O=[C]CBr | 3.927 |
| amino | C#CCN(C)C(=O)CN | C#CC[N]C + NC[C]=O | 3.938 |
| methoxy | C#CCN(C)C(=O)COC | C#CC[N]C + COC[C]=O | 3.960 |
| mercapto | C#CCN(C)C(=O)CS | C#CC[N]C + O=[C]CS | 3.968 |
| acetoxy | C#CCN(C)C(=O)COC(C)=O | C#CC[N]C + CC(=O)OC[C]=O | 3.975 |
| acetyl | C#CCN(C)C(=O)CC(C)=O | C#CC[N]C + CC(=O)C[C]=O | 4.046 |
| acetamido | C#CCN(C)C(=O)CNC(C)=O | C#CC[N]C + CC(=O)NC[C]=O | 4.107 |
| methylsulfonyl | C#CCN(C)C(=O)CS(C)(=O)=O | C#CC[N]C + CS(=O)(=O)C[C]=O | 4.166 |